## Geometry, computed (gas phase, Å, at the energy minimum)

### N[C@@H]1CNc2c1ncc(Cl)c2NCc1cccnc1Br, C13H13BrClN5

33
C13H13BrClN5
N -0.8644 0.7361 -0.1482
C -1.4430 -0.6047 -2.1313
H 0.7399 1.9708 -0.7975
C -0.1158 2.4742 2.4590
H 2.4241 -3.0575 0.9492
C -0.6032 4.9422 1.4813
N 1.0095 -4.8870 -0.9340
H -0.1819 4.1180 -0.4619
H 0.9776 -5.1980 -1.8967
C 1.4270 -2.9412 0.5352
C -0.6787 4.6401 2.8305
C -0.0029 2.6421 1.0743
H 0.7171 -3.4929 1.1615
C 0.1857 -1.4113 -0.6465
Cl -2.6069 0.5818 -2.6290
C 0.3359 1.5348 0.1226
Br 0.2272 0.7756 3.2400
H -1.6141 1.3224 -0.4903
H -0.9385 5.3943 3.5604
N -0.4348 3.4176 3.3178
H 2.2597 -3.3193 -1.4267
C -1.2879 -1.7536 -2.8975
N -0.4142 -2.7185 -2.5872
C 1.3118 -3.4687 -0.9030
C -0.2589 3.9243 0.6005
C 0.2845 -2.5203 -1.4797
C -0.6972 -0.3803 -0.9651
H 1.1050 0.8883 0.5398
H -0.8039 5.9433 1.1307
N 1.0533 -1.5158 0.4433
H -1.8873 -1.8857 -3.7874
H 0.0781 -5.0381 -0.5640
H 0.6970 -1.1127 1.2997

Rotational constants (GHz): 0.380, 0.165, 0.121

### N[C@@H]1CNc2nn[nH]c2[C@@]1(O)S(N)(=O)=O, C5H10N6O3S

25
C5H10N6O3S
N 2.8815 -1.8339 0.3837
O 1.2618 1.8504 -1.4294
H 2.7414 0.0125 1.2317
H -0.3578 -3.2811 -1.1335
H -1.4815 0.6883 1.5446
H -3.2535 0.1490 -0.5337
N 1.6588 2.2765 0.9693
O -0.5287 0.5035 1.6526
C -0.0684 0.3376 0.3448
C -1.4347 -1.5859 -0.5778
S 0.5382 1.9675 -0.2050
O -0.5696 2.8710 -0.1022
C 0.9945 -0.6797 0.2367
H -1.6685 -1.8688 0.4560
N 2.2629 -0.7032 0.7131
N 2.0396 -2.5664 -0.3097
H -2.4298 1.5681 -0.4386
N -2.4278 0.5949 -0.1607
H -0.9149 0.1996 -1.6393
H 1.2380 2.7280 1.7708
N -0.2604 -2.2783 -1.0929
H 2.4053 2.8311 0.5687
H -2.2881 -1.8305 -1.2092
C -1.2180 -0.0720 -0.6232
C 0.8800 -1.8782 -0.4166

Rotational constants (GHz): 0.845, 0.572, 0.415

### N[C@@H]1CNc2nn[nH]c2[C@]1(O)S(N)(=O)=O, C5H10N6O3S

25
C5H10N6O3S
N 1.2447 0.9884 -1.6713
O -0.6052 -2.0581 2.2274
N -2.0517 -1.7600 0.2727
C 1.0117 -0.6190 0.1330
N -1.5168 0.6871 -1.0975
H -1.5125 -2.5416 -0.0740
H 0.2564 2.7847 -1.2847
C -0.0396 0.1103 0.8679
C 1.5995 -0.1896 -1.0280
H -0.2294 1.0164 2.5681
H -2.1855 1.4040 -1.3434
H -0.9857 0.4776 -1.9380
H -2.2692 -1.0686 -0.4465
H 1.4675 -2.4284 1.1517
H 1.9984 1.3879 -2.2086
O 0.5082 0.7204 2.0183
N 1.6270 -1.8017 0.3790
H -1.1305 1.9116 0.5469
C -0.5943 1.2072 -0.0870
S -1.3069 -1.0360 1.5124
N 2.5263 -2.0792 -0.5614
H 1.2960 2.2410 0.0540
O -2.2350 -0.1745 2.1756
C 0.6087 1.9157 -0.7323
N 2.5179 -1.0958 -1.4342

Rotational constants (GHz): 0.877, 0.558, 0.440

### N[C@@H]1CNc2snnc21, C4H6N4S

15
C4H6N4S
H -1.5512 0.2677 -1.2269
N -1.1411 1.6503 0.2583
N 1.4093 0.6639 -1.6773
N 0.2884 -1.0922 1.1495
H -1.7466 -0.5211 1.4079
C -0.8678 0.3675 -0.3868
C -1.0651 -0.8000 0.6094
C 1.1650 -0.6865 0.1627
H -0.4714 1.8034 1.0041
H -1.4524 -1.6727 0.0806
H -0.9968 2.3984 -0.4086
H 0.4192 -2.0147 1.5309
C 0.5715 0.1372 -0.7620
S 2.8115 -0.7839 -0.1891
N 2.6274 0.2828 -1.5526

Rotational constants (GHz): 2.796, 1.265, 0.957